## Bond lengths and angles of CS[C@@]1(C)CC[C@@H](C(=O)Nc2ccccc2Sc2ncon2)C1 (calculated, gas phase, atoms numbered as in the SMILES, hydrogens last)

bond: length (Å)
- C1-S2: 1.800
- S2-C3: 1.829
- C3-C4: 1.517
- C3-C5: 1.532
- C5-C6: 1.536
- C6-C7: 1.554
- C7-C8: 1.527
- C8=O9: 1.217
- C8-N10: 1.369
- N10-C11: 1.399
- C11:C12: 1.395
- C12:C13: 1.389
- C13:C14: 1.390
- C14:C15: 1.388
- C15:C16: 1.391
- C16-S17: 1.772
- S17-C18: 1.749
- C18:N19: 1.379
- N19:C20: 1.292
- C20:O21: 1.327
- O21:N22: 1.406
- C7-C23: 1.535
- C23-C3: 1.528
- C16:C11: 1.406
- N22:C18: 1.306
- C1-H24: 1.087
- C1-H25: 1.088
- C1-H26: 1.088
- C4-H27: 1.092
- C4-H28: 1.090
- C4-H29: 1.089
- C5-H30: 1.093
- C5-H31: 1.090
- C6-H32: 1.088
- C6-H33: 1.090
- C7-H34: 1.093
- N10-H35: 1.007
- C12-H36: 1.077
- C13-H37: 1.081
- C14-H38: 1.080
- C15-H39: 1.081
- C20-H40: 1.076
- C23-H41: 1.087
- C23-H42: 1.093

angle: value (degrees)
- C1-S2-C3: 103.4
- S2-C3-C4: 111.5
- S2-C3-C5: 104.6
- S2-C3-C23: 111.5
- C4-C3-C5: 113.8
- C4-C3-C23: 113.6
- C5-C3-C23: 101.2
- C3-C5-C6: 104.7
- C5-C6-C7: 105.3
- C6-C7-C8: 117.1
- C6-C7-C23: 105.4
- C8-C7-C23: 110.7
- C7-C8-O9: 121.7
- C7-C8-N10: 115.0